**Calculated isomers (isolated molecules, 298.15 K)**

**C14H26BrN3O6 (±0.3 kcal/mol)**

isomer: ΔH relative to the lowest isomer listed (kcal/mol)
- CO[C@H](CO)[C@]1([N+](=O)[O-])C[C@H](N)[C@@H]2[C@H]1C[C@H](N(C)C)O[C@]2(Br)OC: 0.0
- CO[C@H](CO)[C@]1([N+](=O)[O-])C[C@H](N)[C@H]2[C@H]1C[C@@H](N(C)C)O[C@]2(Br)OC: 7.4
- CO[C@H](CO)[C@]1([N+](=O)[O-])C[C@H](N)[C@H]2[C@@H]1C[C@@H](N(C)C)O[C@]2(Br)OC: 7.6
- CO[C@H](CO)[C@]1([N+](=O)[O-])C[C@H](N)[C@H]2[C@@H]1C[C@H](N(C)C)O[C@]2(Br)OC: 10.6

**C5H4ClNS (±0.4 kcal/mol)**

- Sc1ncccc1Cl: 0.0
- Sc1cccnc1Cl: 0.6
- Sc1ccncc1Cl: 1.5

**C6H11ClO (±0.18 kcal/mol)**

- CC(C)(C)[C@H]1O[C@@H]1Cl: 0.0
- CC(C)(C)[C@H]1O[C@H]1Cl: 3.4